Calculated dissociation curves (gas phase, molecules kept rigid in the shapes that they have in contact, zero with the same shapes far apart, from a machine-learned potential, ±0.004 eV)

O=C1C[C@@H]1F and uracil (O=c1cc[nH]c(=O)[nH]1), F···H

distance (Å): interaction energy (eV)
1.57: -0.094
1.77: -0.278
1.97: -0.317
2.17: -0.297
2.37: -0.258
2.67: -0.198
2.97: -0.148
3.47: -0.093
3.97: -0.060
4.97: -0.029
5.97: -0.017
7.97: -0.007

c1cnoc1 and ethylene oxide (C1CO1), C···O

2.78: -0.079
2.98: -0.189
3.18: -0.213
3.38: -0.201
3.58: -0.175
3.88: -0.135
4.18: -0.101
4.68: -0.063
5.18: -0.041
6.18: -0.019
7.18: -0.011
9.18: -0.005